## Computed conformers (isolated molecules, atoms numbered as in the SMILES, hydrogens last, ±0.4 kJ/mol)

### CP(C)[C@@H]1C[C@@H](CC(=O)OCCOc2cnccn2)C[C@H]1F

conformer: shape, energy above the lowest (kJ/mol)
1: C1-P2-C4-C5 -165°; C5-C6-C7-C8 -72°; C6-C7-C8-O9 -3°; C7-C8-O10-C11 178°; C8-O10-C11-C12 85°, 0.0
2: C1-P2-C4-C5 -170°; C5-C6-C7-C8 -65°; C6-C7-C8-O9 5°; C7-C8-O10-C11 175°; C8-O10-C11-C12 -90°, 0.4
3: C1-P2-C4-C5 65°; C5-C6-C7-C8 -68°; C6-C7-C8-O9 -12°; C7-C8-O10-C11 177°; C8-O10-C11-C12 -173°, 3.0
4: C1-P2-C4-C5 55°; C5-C6-C7-C8 -178°; C6-C7-C8-O9 11°; C7-C8-O10-C11 -178°; C8-O10-C11-C12 79°, 3.1
5: C1-P2-C4-C5 -47°; C5-C6-C7-C8 -72°; C6-C7-C8-O9 -2°; C7-C8-O10-C11 178°; C8-O10-C11-C12 -78°, 3.1

### CP(C)[C@@H]1C[C@H](CC(=O)OCCOc2cnccn2)C[C@@H]1F

1: C1-P2-C4-C5 -79°; C5-C6-C7-C8 69°; C6-C7-C8-O9 87°; C7-C8-O10-C11 171°; C8-O10-C11-C12 -104°, 0.0
2: C1-P2-C4-C5 37°; C5-C6-C7-C8 175°; C6-C7-C8-O9 -6°; C7-C8-O10-C11 179°; C8-O10-C11-C12 84°, 9.1
3: C1-P2-C4-C5 35°; C5-C6-C7-C8 175°; C6-C7-C8-O9 -10°; C7-C8-O10-C11 178°; C8-O10-C11-C12 178°, 9.4
4: C1-P2-C4-C5 -77°; C5-C6-C7-C8 175°; C6-C7-C8-O9 -3°; C7-C8-O10-C11 179°; C8-O10-C11-C12 -176°, 9.9
5: C1-P2-C4-C5 -176°; C5-C6-C7-C8 178°; C6-C7-C8-O9 111°; C7-C8-O10-C11 -179°; C8-O10-C11-C12 -179°, 11.1

### CP(C)[C@@H]1C[C@H](CC(=O)OCCOc2cnccn2)C[C@H]1F

1: C1-P2-C4-C5 -166°; C5-C6-C7-C8 64°; C6-C7-C8-O9 76°; C7-C8-O10-C11 174°; C8-O10-C11-C12 -96°, 0.0
2: C1-P2-C4-C5 -164°; C5-C6-C7-C8 65°; C6-C7-C8-O9 87°; C7-C8-O10-C11 173°; C8-O10-C11-C12 -169°, 2.0
3: C1-P2-C4-C5 -166°; C5-C6-C7-C8 176°; C6-C7-C8-O9 -12°; C7-C8-O10-C11 179°; C8-O10-C11-C12 79°, 4.8
4: C1-P2-C4-C5 -165°; C5-C6-C7-C8 178°; C6-C7-C8-O9 -56°; C7-C8-O10-C11 -180°; C8-O10-C11-C12 -81°, 7.4
5: C1-P2-C4-C5 179°; C5-C6-C7-C8 -179°; C6-C7-C8-O9 96°; C7-C8-O10-C11 178°; C8-O10-C11-C12 78°, 10.1

### CP(C)[C@@H]1C[C@@H](CC(=O)c2ccccc2)c2cccnc21

1: C1-P2-C4-C5 82°; C5-C6-C7-C8 -166°; C6-C7-C8-O9 4°; C7-C8-C10-C11 180°, 0.0
2: C1-P2-C4-C5 -178°; C5-C6-C7-C8 -166°; C6-C7-C8-O9 3°; C7-C8-C10-C11 0°, 0.7
3: C1-P2-C4-C5 -64°; C5-C6-C7-C8 -174°; C6-C7-C8-O9 11°; C7-C8-C10-C11 -3°, 1.0
4: C1-P2-C4-C5 -64°; C5-C6-C7-C8 -73°; C6-C7-C8-O9 -5°; C7-C8-C10-C11 -179°, 2.6

### CP(C)[C@@H]1C[C@@H](CC2CCCCC2)[C@@H]2CN[C@H](C#N)C[C@H]2[C@@H]1F

1: C1-P2-C4-C5 -175°; C5-C6-C7-C8 -55°; C6-C7-C8-C9 -60°, 0.0
2: C1-P2-C4-C5 38°; C5-C6-C7-C8 -174°; C6-C7-C8-C9 -90°, 0.3
3: C1-P2-C4-C5 37°; C5-C6-C7-C8 48°; C6-C7-C8-C9 -160°, 0.8
4: C1-P2-C4-C5 165°; C5-C6-C7-C8 -93°; C6-C7-C8-C9 56°, 1.2
5: C1-P2-C4-C5 -81°; C5-C6-C7-C8 47°; C6-C7-C8-C9 -160°, 1.3

### CP(C)[C@H]1C[C@](CCO)(C(=O)Nc2cn[nH]n2)C1

1: C1-P2-C4-C5 179°; C5-C6-C7-C8 180°; C6-C7-C8-O9 -47°; C7-C8-O9-H32 -63°; C5-C6-C10-O11 31°; hydrogen bond N12-H···O9 2.09 Å, 0.0
2: C1-P2-C4-C5 80°; C5-C6-C7-C8 -82°; C6-C7-C8-O9 51°; C7-C8-O9-H32 68°; C5-C6-C10-O11 -130°; hydrogen bond N12-H···O9 2.11 Å, 1.7
3: C1-P2-C4-C5 58°; C5-C6-C7-C8 -62°; C6-C7-C8-O9 -73°; C7-C8-O9-H32 76°; C5-C6-C10-O11 35°; hydrogen bond O9-H···O11 2.07 Å, 3.3
4: C1-P2-C4-C5 179°; C5-C6-C7-C8 -69°; C6-C7-C8-O9 179°; C7-C8-O9-H32 -66°; C5-C6-C10-O11 19°, 10.0
5: C1-P2-C4-C5 -44°; C5-C6-C7-C8 -70°; C6-C7-C8-O9 175°; C7-C8-O9-H32 178°; C5-C6-C10-O11 20°, 10.3